Calculated geometry (isolated molecules, Å, at the energy minimum)

30
C14H12BClO2
C -2.5981 1.8155 2.1327
C -0.2508 1.3115 -2.1302
H 0.9206 1.5792 0.5541
C -0.2126 1.5035 2.3644
C 1.8335 0.0112 -2.4683
H 2.9013 -2.8807 -1.0614
H -1.6648 2.7765 -1.7322
O -0.4116 -2.8217 1.3371
C -1.0445 2.0022 -1.2951
H 2.1425 0.7578 -3.1887
C 2.2627 -2.0343 -1.2731
H 3.6068 -1.1704 -2.7055
C -2.4343 1.9523 0.7590
H 0.9671 -4.7497 1.1806
C 0.2186 -0.8317 -0.9082
C -1.1751 1.8461 0.1643
Cl -1.6691 1.4217 4.6374
H -0.8064 -1.9497 1.3068
B 0.6031 -3.0020 0.4402
H -3.5754 1.8901 2.5858
H -0.2404 1.6265 -3.1678
C 0.6075 0.1574 -1.8157
H 0.6465 1.3460 2.9997
C 1.0314 -1.9266 -0.6128
C -1.4822 1.5865 2.9250
O 1.2882 -4.1773 0.4807
C 2.6586 -1.0746 -2.1953
H -3.3018 2.1349 0.1385
C -0.0663 1.6366 0.9909
H -0.7551 -0.7365 -0.4425
SMILES: OB(O)c1cccc(/C=C\c2ccc(Cl)cc2)c1